# Geometry and vibrations, calculated (gas phase, Å, at the energy minimum)

## CN[C@H]1CC[C@H](S(=O)(=O)c2ccnnn2)[C@H](NN)CN1, C10H19N7O2S

Frequencies (harmonic, cm-1): 28, 32, 46, 62, 75, 96, 118, 134, 157, 174, 210, 220, 233, 244, 259, 273, 285, 289, 316, 323, 337, 351, 360, 415, 470, 496, 514, 541, 567, 592, 648, 678, 685, 754, 759, 769, 798, 816, 841, 844, 858, 873, 905, 946, 946, 981, 985, 1006, 1008, 1014, 1053, 1077, 1079, 1092, 1117, 1135, 1136, 1150, 1170, 1172, 1182, 1198, 1208, 1211, 1229, 1260, 1278, 1285, 1304, 1315, 1331, 1334, 1356, 1363, 1379, 1388, 1394, 1404, 1414, 1416, 1460, 1479, 1489, 1491, 1504, 1509, 1519, 1526, 1540, 1572, 1586, 1675, 2923, 2960, 3002, 3033, 3042, 3059, 3064, 3081, 3086, 3096, 3111, 3129, 3204, 3226, 3458, 3498, 3532, 3544, 3585
Zero-point energy: 847.8 kJ/mol
Entropy at 298.15 K (vibrations below 60 cm^-1 counted as 60): 598.3 J/(mol K)
Rotational constants (GHz): 0.455, 0.220, 0.164

39
CN[C@H]1CC[C@H](S(=O)(=O)c2ccnnn2)[C@H](NN)CN1 C10H19N7O2S
C -4.219 0.069 1.615
N -3.095 0.992 1.646
C -1.801 0.339 1.771
C -1.544 -0.500 0.508
C -0.073 -0.830 0.264
C 0.634 0.311 -0.468
S 2.118 -0.275 -1.267
O 2.887 -1.097 -0.370
O 2.755 0.811 -1.948
C 1.499 -1.396 -2.522
C 2.150 -2.589 -2.761
C 1.620 -3.313 -3.811
N 0.554 -2.894 -4.502
N -0.029 -1.753 -4.190
N 0.440 -0.989 -3.213
C 0.968 1.557 0.356
N 1.918 1.239 1.422
N 2.492 2.454 1.911
C -0.299 2.153 0.987
N -0.828 1.364 2.086
H -4.180 -0.688 2.410
H -4.257 -0.451 0.659
H -5.145 0.630 1.719
H -3.180 1.616 2.437
H -1.784 -0.351 2.631
H -1.952 0.033 -0.355
H -2.107 -1.430 0.593
H 0.449 -1.051 1.196
H -0.014 -1.733 -0.349
H 0.022 0.631 -1.316
H 2.992 -2.911 -2.168
H 2.031 -4.261 -4.128
H 1.389 2.300 -0.333
H 2.638 0.609 1.089
H 3.295 2.720 1.351
H 2.810 2.285 2.854
H -0.028 3.138 1.364
H -1.075 2.291 0.234
H -0.050 0.972 2.599

## CN[C@H]1CC[C@H](S(C)(=O)=O)N(C(=O)OC(F)(F)F)[C@]1(F)CO, C10H16F4N2O5S

Frequencies (harmonic, cm-1): 28, 38, 61, 62, 86, 90, 115, 129, 134, 142, 160, 176, 194, 200, 218, 237, 249, 259, 268, 281, 307, 324, 342, 351, 376, 410, 427, 444, 454, 478, 504, 509, 535, 548, 578, 598, 624, 637, 683, 707, 761, 766, 768, 794, 799, 871, 877, 911, 953, 981, 983, 1006, 1012, 1045, 1068, 1084, 1099, 1122, 1151, 1160, 1166, 1172, 1184, 1195, 1209, 1232, 1248, 1273, 1280, 1283, 1307, 1307, 1332, 1350, 1353, 1361, 1386, 1388, 1392, 1402, 1423, 1444, 1456, 1465, 1480, 1499, 1502, 1506, 1514, 1520, 1530, 1853, 2988, 3054, 3057, 3069, 3076, 3080, 3083, 3108, 3120, 3130, 3160, 3161, 3174, 3183, 3540, 3770
Zero-point energy: 759.3 kJ/mol
Entropy at 298.15 K (vibrations below 60 cm^-1 counted as 60): 638.6 J/(mol K)
Rotational constants (GHz): 0.401, 0.209, 0.173

38
CN[C@H]1CC[C@H](S(C)(=O)=O)N(C(=O)OC(F)(F)F)[C@]1(F)CO C10H16F4N2O5S
C 3.664 -0.899 -1.893
N 2.279 -1.323 -1.753
C 1.445 -0.354 -1.072
C 1.088 0.887 -1.881
C 0.437 1.932 -0.985
C -0.501 1.303 0.062
S 0.222 1.591 1.715
C -0.937 0.917 2.858
O 1.451 0.846 1.841
O 0.259 3.016 1.869
N -0.838 -0.088 -0.185
C -2.088 -0.585 0.081
O -2.452 -1.714 -0.025
O -2.929 0.446 0.492
C -4.217 0.110 0.817
F -4.267 -0.746 1.822
F -4.800 1.236 1.197
F -4.881 -0.385 -0.208
C 0.147 -1.061 -0.666
F -0.360 -1.610 -1.839
C 0.369 -2.223 0.313
O 0.362 -1.797 1.658
H 4.106 -0.796 -0.903
H 3.798 0.050 -2.425
H 4.217 -1.668 -2.428
H 1.878 -1.547 -2.654
H 1.969 -0.053 -0.163
H 0.413 0.593 -2.687
H 1.982 1.309 -2.337
H 1.202 2.508 -0.465
H -0.138 2.642 -1.576
H -1.423 1.870 0.112
H -1.021 -0.155 2.695
H -0.502 1.119 3.835
H -1.886 1.434 2.750
H 1.309 -2.696 0.033
H -0.444 -2.930 0.198
H 1.088 -1.180 1.799

## CN[C@H]1CC[C@H](S(C)(=O)=O)N(C(=O)OC(F)(F)F)[C@@]1(F)CO, C10H16F4N2O5S

Frequencies (harmonic, cm-1): 29, 35, 41, 69, 84, 90, 108, 119, 138, 152, 156, 187, 203, 212, 222, 235, 239, 253, 268, 274, 307, 333, 347, 375, 379, 401, 414, 440, 473, 488, 506, 515, 553, 565, 570, 624, 646, 690, 706, 735, 739, 778, 783, 824, 857, 886, 896, 901, 956, 972, 982, 994, 1038, 1046, 1066, 1089, 1100, 1126, 1144, 1150, 1166, 1174, 1184, 1212, 1223, 1237, 1264, 1270, 1282, 1293, 1306, 1306, 1353, 1356, 1366, 1373, 1381, 1396, 1400, 1414, 1433, 1450, 1457, 1461, 1470, 1487, 1496, 1506, 1510, 1513, 1530, 1808, 3002, 3047, 3055, 3066, 3066, 3070, 3102, 3109, 3114, 3133, 3140, 3156, 3169, 3192, 3501, 3685
Zero-point energy: 760.8 kJ/mol
Entropy at 298.15 K (vibrations below 60 cm^-1 counted as 60): 636.2 J/(mol K)
Rotational constants (GHz): 0.351, 0.221, 0.162

38
CN[C@H]1CC[C@H](S(C)(=O)=O)N(C(=O)OC(F)(F)F)[C@@]1(F)CO C10H16F4N2O5S
C -2.030 -3.441 0.117
N -1.106 -2.589 -0.631
C -0.788 -1.358 0.103
C -0.032 -1.682 1.397
C 1.047 -0.658 1.730
C 0.698 0.740 1.255
S -0.652 1.438 2.257
C -0.787 3.114 1.726
O -1.890 0.781 1.946
O -0.156 1.419 3.603
N 0.448 0.760 -0.177
C 0.961 1.848 -0.831
O 1.463 2.803 -0.304
O 0.817 1.719 -2.190
C 1.269 2.753 -2.971
F 0.638 3.883 -2.713
F 1.018 2.403 -4.219
F 2.569 2.944 -2.839
C -0.070 -0.418 -0.875
F -1.069 0.025 -1.737
C 0.979 -1.141 -1.746
O 1.652 -2.146 -1.031
H -2.329 -4.274 -0.514
H -1.533 -3.848 0.995
H -2.926 -2.906 0.448
H -1.572 -2.319 -1.490
H -1.696 -0.813 0.375
H -0.759 -1.731 2.206
H 0.434 -2.662 1.310
H 1.243 -0.626 2.800
H 1.971 -0.927 1.219
H 1.525 1.420 1.453
H 0.169 3.613 1.845
H -1.120 3.139 0.693
H -1.542 3.547 2.379
H 1.726 -0.441 -2.103
H 0.451 -1.545 -2.611
H 0.978 -2.823 -0.873

## CN[C@H]1CC[C@@H](S(C)(=O)=O)N(C(=O)OC(F)(F)F)[C@]1(F)CO, C10H16F4N2O5S

Frequencies (harmonic, cm-1): 25, 37, 54, 59, 68, 92, 110, 120, 128, 160, 166, 195, 200, 215, 230, 237, 256, 265, 276, 293, 310, 337, 369, 378, 404, 421, 434, 440, 469, 482, 488, 538, 548, 563, 584, 599, 621, 624, 674, 699, 753, 765, 788, 811, 863, 875, 886, 906, 946, 970, 980, 983, 1009, 1052, 1081, 1103, 1109, 1116, 1144, 1149, 1162, 1181, 1190, 1202, 1210, 1229, 1266, 1272, 1284, 1291, 1300, 1311, 1347, 1352, 1361, 1380, 1385, 1400, 1404, 1416, 1422, 1439, 1459, 1464, 1468, 1496, 1502, 1510, 1517, 1522, 1544, 1813, 2951, 2974, 3048, 3071, 3073, 3093, 3094, 3101, 3123, 3137, 3141, 3145, 3165, 3217, 3525, 3786
Zero-point energy: 760.8 kJ/mol
Entropy at 298.15 K (vibrations below 60 cm^-1 counted as 60): 635.8 J/(mol K)
Rotational constants (GHz): 0.366, 0.219, 0.162

38
CN[C@H]1CC[C@@H](S(C)(=O)=O)N(C(=O)OC(F)(F)F)[C@]1(F)CO C10H16F4N2O5S
C 2.431 -3.295 -0.112
N 2.260 -1.890 -0.467
C 0.909 -1.397 -0.262
C 0.430 -1.613 1.165
C -0.997 -1.106 1.313
C -1.235 0.297 0.763
S -1.046 1.645 1.990
C 0.309 1.304 3.073
O -2.236 1.525 2.786
O -0.764 2.849 1.267
N -0.551 0.536 -0.499
C -1.148 1.278 -1.480
O -0.729 1.511 -2.581
O -2.387 1.701 -1.061
C -3.110 2.497 -1.917
F -3.419 1.865 -3.037
F -2.476 3.613 -2.211
F -4.226 2.792 -1.279
C 0.843 0.105 -0.577
F 1.506 0.797 0.437
C 1.618 0.485 -1.834
O 1.276 -0.295 -2.951
H 2.481 -3.413 0.968
H 1.631 -3.942 -0.494
H 3.376 -3.640 -0.523
H 2.470 -1.799 -1.453
H 0.194 -1.876 -0.949
H 0.441 -2.674 1.407
H 1.119 -1.115 1.846
H -1.659 -1.773 0.758
H -1.332 -1.130 2.350
H -2.302 0.412 0.597
H 1.247 1.368 2.538
H 0.165 0.334 3.539
H 0.235 2.086 3.826
H 2.656 0.278 -1.584
H 1.520 1.553 -2.015
H 0.499 0.124 -3.335

## CN[C@H]1CC[C@H](S(N)(=O)=O)C1, C6H14N2O2S

Frequencies (harmonic, cm-1): 26, 66, 101, 119, 172, 191, 233, 247, 269, 324, 368, 393, 417, 444, 511, 558, 619, 652, 677, 762, 831, 840, 876, 898, 936, 952, 960, 992, 1046, 1067, 1090, 1099, 1135, 1154, 1160, 1180, 1190, 1231, 1242, 1291, 1305, 1322, 1330, 1351, 1370, 1393, 1398, 1461, 1480, 1486, 1489, 1507, 1510, 1527, 1593, 2972, 2975, 3055, 3065, 3085, 3086, 3102, 3110, 3128, 3136, 3140, 3523, 3536, 3648
Zero-point energy: 564.7 kJ/mol
Entropy at 298.15 K (vibrations below 60 cm^-1 counted as 60): 446.6 J/(mol K)
Rotational constants (GHz): 2.004, 0.580, 0.532

25
CN[C@H]1CC[C@H](S(N)(=O)=O)C1 C6H14N2O2S
C -2.322 0.289 2.225
N -1.660 0.889 1.076
C -1.505 -0.028 -0.048
C -1.001 0.741 -1.263
C 0.474 1.022 -0.951
C 0.900 -0.123 -0.008
S 2.198 -1.122 -0.677
N 3.456 -0.062 -0.802
O 2.545 -2.103 0.305
O 1.836 -1.505 -2.008
C -0.351 -0.992 0.216
H -3.280 -0.185 1.973
H -2.499 1.053 2.978
H -1.682 -0.470 2.671
H -2.202 1.685 0.767
H -2.435 -0.575 -0.260
H -1.573 1.650 -1.453
H -1.083 0.104 -2.144
H 0.591 1.969 -0.432
H 1.080 1.055 -1.854
H 1.289 0.258 0.934
H 3.771 0.005 -1.759
H 4.202 -0.316 -0.171
H -0.365 -1.441 1.206
H -0.385 -1.798 -0.519

## CN[C@H]1CC[C@H](S(N)(=O)=O)C[C@H](C(F)F)C1, C9H18F2N2O2S

Frequencies (harmonic, cm-1): 50, 56, 64, 83, 86, 116, 137, 187, 203, 215, 234, 239, 257, 269, 303, 315, 357, 366, 413, 431, 478, 499, 511, 537, 564, 600, 641, 649, 707, 741, 792, 804, 863, 873, 902, 916, 953, 954, 992, 1025, 1046, 1068, 1084, 1092, 1110, 1136, 1140, 1153, 1160, 1172, 1183, 1186, 1229, 1241, 1256, 1282, 1310, 1319, 1324, 1357, 1368, 1375, 1387, 1394, 1398, 1406, 1417, 1425, 1430, 1461, 1483, 1494, 1502, 1505, 1512, 1517, 1532, 1593, 2932, 2972, 3041, 3046, 3052, 3056, 3057, 3066, 3080, 3086, 3089, 3096, 3100, 3103, 3126, 3525, 3534, 3646
Zero-point energy: 753.9 kJ/mol
Entropy at 298.15 K (vibrations below 60 cm^-1 counted as 60): 544.0 J/(mol K)
Rotational constants (GHz): 0.578, 0.343, 0.241

34
CN[C@H]1CC[C@H](S(N)(=O)=O)C[C@H](C(F)F)C1 C9H18F2N2O2S
C 0.838 1.296 -3.352
N 1.287 1.082 -1.984
C 0.353 1.573 -0.973
C -0.973 0.807 -1.041
C -0.816 -0.714 -1.037
C -0.739 -1.373 0.348
S -2.399 -1.736 0.899
N -2.149 -2.544 2.315
O -3.054 -0.502 1.210
O -2.976 -2.666 -0.022
C 0.002 -0.578 1.422
C 1.285 0.094 0.916
C 2.289 0.123 2.043
F 1.845 0.915 3.061
F 3.473 0.649 1.627
C 1.034 1.508 0.389
H 0.474 2.316 -3.534
H 1.661 1.095 -4.034
H 0.033 0.604 -3.596
H 2.173 1.551 -1.851
H 0.110 2.631 -1.157
H -1.620 1.136 -0.226
H -1.486 1.095 -1.959
H 0.101 -0.964 -1.570
H -1.633 -1.179 -1.589
H -0.290 -2.362 0.240
H -2.523 -2.026 3.098
H -2.525 -3.480 2.260
H 0.229 -1.257 2.246
H -0.657 0.191 1.828
H 1.744 -0.509 0.128
H 2.494 -0.863 2.460
H 0.428 2.049 1.117
H 1.987 2.038 0.318